**Bonds broken and formed (computed, isolated molecules, 298.15 K, bond dissociation enthalpies in kcal/mol, ±0.5 kcal/mol)**

C=NCc1cccs1 + F -> C=NF + Cc1cccs1
Broken: N-C in C=NCc1cccs1 57.5, F-H in F 136.3
Formed: N-F in C=NF 66.8, C-H in Cc1cccs1 87.0
ΔH = 193.8 - 153.8 = 40.0 kcal/mol